Electron affinities of radicals, calculated (isolated molecules, 298.15 K, ±0.6 kcal/mol):

| radical | anion | electron affinity (kcal/mol) |
| --- | --- | --- |
| COc1ccc([C]2C(=O)NC(=O)C2C(F)F)cc1 | COc1ccc([C-]2C(=O)NC(=O)C2C(F)F)cc1 | 55.0 |
| COc1ccc(C2[C](C(F)F)C(=O)NC2=O)cc1 | COc1ccc(C2C(=O)NC(=O)[C-]2C(F)F)cc1 | 69.4 |
| COc1ccc([C]2C(=O)NC(=O)C2CN)cc1 | COc1ccc([C-]2C(=O)NC(=O)C2CN)cc1 | 51.0 |
| COc1ccc(C2[C](CN)C(=O)NC2=O)cc1 | COc1ccc(C2C(=O)NC(=O)[C-]2CN)cc1 | 52.3 |
| COc1ccc(C2C(=O)NC(=O)C2C[NH])cc1 | COc1ccc(C2C(=O)NC(=O)C2C[NH-])cc1 | 37.9 |
| COc1ccc([C]2CC(=O)NC2=O)cc1 | COc1ccc([C-]2CC(=O)NC2=O)cc1 | 49.9 |
| COc1ccc(C2[CH]C(=O)NC2=O)cc1 | COc1ccc(C2[CH-]C(=O)NC2=O)cc1 | 53.3 |
| CP(C)[C]1CC(=O)NC1=O | CP(C)[C-]1CC(=O)NC1=O | 53.8 |
| CP(C)C1[CH]C(=O)NC1=O | CP(C)C1[CH-]C(=O)NC1=O | 52.4 |
| CP(C)C1CC(=O)[N]C1=O | CP(C)C1CC(=O)[N-]C1=O | 91.6 |
| [CH2]S(=O)(=O)C1C(=O)NC(=O)C1C(F)(F)F | [CH2-]S(=O)(=O)C1C(=O)NC(=O)C1C(F)(F)F | 71.7 |
| CS(=O)(=O)[C]1C(=O)NC(=O)C1C(F)(F)F | CS(=O)(=O)[C-]1C(=O)NC(=O)C1C(F)(F)F | 87.2 |
| CS(=O)(=O)C1C(=O)[N]C(=O)C1C(F)(F)F | CS(=O)(=O)C1C(=O)[N-]C(=O)C1C(F)(F)F | 115.5 |
| CS(=O)(=O)C1[C](C(F)(F)F)C(=O)NC1=O | CS(=O)(=O)C1C(=O)NC(=O)[C-]1C(F)(F)F | 82.0 |
| [CH2]S(=O)(=O)C1C(=O)NC(=O)C1c1ccc(Cl)cc1 | [CH2-]S(=O)(=O)C1C(=O)NC(=O)C1c1ccc(Cl)cc1 | 69.0 |
| CS(=O)(=O)[C]1C(=O)NC(=O)C1c1ccc(Cl)cc1 | CS(=O)(=O)[C-]1C(=O)NC(=O)C1c1ccc(Cl)cc1 | 83.8 |
| CS(=O)(=O)C1C(=O)[N]C(=O)C1c1ccc(Cl)cc1 | CS(=O)(=O)C1C(=O)[N-]C(=O)C1c1ccc(Cl)cc1 | 112.9 |
| CS(=O)(=O)C1[C](c2ccc(Cl)cc2)C(=O)NC1=O | CS(=O)(=O)C1C(=O)NC(=O)[C-]1c1ccc(Cl)cc1 | 66.7 |
| [CH2]S(=O)(=O)C1C(=O)NC(=O)C1c1ccncc1 | [CH2-]S(=O)(=O)C1C(=O)NC(=O)C1c1ccncc1 | 70.0 |
| CS(=O)(=O)[C]1C(=O)NC(=O)C1c1ccncc1 | CS(=O)(=O)[C-]1C(=O)NC(=O)C1c1ccncc1 | 83.7 |
| CS(=O)(=O)C1C(=O)[N]C(=O)C1c1ccncc1 | CS(=O)(=O)C1C(=O)[N-]C(=O)C1c1ccncc1 | 114.0 |
| CS(=O)(=O)C1[C](c2ccncc2)C(=O)NC1=O | CS(=O)(=O)C1C(=O)NC(=O)[C-]1c1ccncc1 | 72.3 |
| [CH2]S(=O)(=O)C1CC(=O)NC1=O | [CH2-]S(=O)(=O)C1CC(=O)NC1=O | 64.4 |
| CS(=O)(=O)[C]1CC(=O)NC1=O | CS(=O)(=O)[C-]1CC(=O)NC1=O | 76.4 |
| CS(=O)(=O)C1[CH]C(=O)NC1=O | CS(=O)(=O)C1[CH-]C(=O)NC1=O | 65.1 |
| CS(=O)(=O)C1CC(=O)[N]C1=O | CS(=O)(=O)C1CC(=O)[N-]C1=O | 107.9 |
| CS(=O)[C]1C(=O)NC(=O)C1C(F)F | CS(=O)[C-]1C(=O)NC(=O)C1C(F)F | 72.3 |
| CS(=O)C1C(=O)[N]C(=O)C1C(F)F | CS(=O)C1C(=O)[N-]C(=O)C1C(F)F | 110.7 |
| CS(=O)C1[C](C(F)F)C(=O)NC1=O | CS(=O)C1C(=O)NC(=O)[C-]1C(F)F | 75.4 |
| CS[C]1C(=O)NC(=O)C1C(=O)O | CS[C-]1C(=O)NC(=O)C1C(=O)O | 61.6 |
| CSC1[C](C(=O)O)C(=O)NC1=O | CSC1C(=O)NC(=O)[C-]1C(=O)O | 81.0 |
| CSC1C(=O)NC(=O)C1C([O])=O | CSC1C(=O)NC(=O)C1C(=O)[O-] | 98.7 |
| CSC1[C](Cl)C(=O)NC1=O | CSC1C(=O)NC(=O)[C-]1Cl | 59.9 |
| CS[C]1C(=O)NC(=O)C1O | CS[C-]1C(=O)NC(=O)C1O | 54.7 |
| CSC1[C](O)C(=O)NC1=O | CSC1C(=O)NC(=O)[C-]1O | 44.1 |
| CSC1C(=O)NC(=O)C1[O] | CSC1C(=O)NC(=O)C1[O-] | 70.2 |